## Binding of pairs of molecules (computed, isolated molecules, best geometry found, against the relaxed molecules far apart, from a machine-learned potential, ±0.4 kJ/mol)

pair: binding energy (kJ/mol), closest contact
- OCC[SiH3] with CN(C)C: 37.5, H···N 1.84 Å
- CSC=S with Cc1ccccc1: 24.5, H···C 2.67 Å
- [SiH3]C/C=C/Br with CF: 13.6, H···F 2.47 Å